Computed reaction thermochemistry (isolated molecules, 298.15 K, ±3 kJ/mol)

reaction: type; heat of reaction (kJ/mol)
CC(=O)c1cnccc1S(C)(=O)=O + NO -> CC(=NO)c1cnccc1S(C)(=O)=O + O: oxime formation; -46.9
CC(C)(C)c1ccncc1C#N + O[N+](=O)[O-] -> CC(C)(C)c1ccnc([N+](=O)[O-])c1C#N + O: nitration of the aromatic ring with nitric acid; -92.9
CC(C)(C)c1ccncc1C(N)=O + C -> Cc1cnccc1C(C)(C)C + NC=O: exchange of groups with methane; 33.0
CC(C)(C)c1ccncc1C=O + C -> CC(C)C + Cc1ccncc1C=O: exchange of groups with methane; -11.2
CC(C)(C)c1ccncc1CN + O[N+](=O)[O-] -> CC(C)(C)c1c(CN)cncc1[N+](=O)[O-] + O: nitration of the aromatic ring with nitric acid; -83.7
CC(C)(C)c1ccncc1CO + ClCl -> CC(C)(C)c1c(Cl)cncc1CO + Cl: chlorination of the aromatic ring; -89.5
CC(C)(C)c1ccncc1F + ClCl -> CC(C)(C)c1c(F)cncc1Cl + Cl: chlorination of the aromatic ring; -89.6
CC(C)(C)c1cnccc1-c1ccccc1 + C -> CC + CC(C)c1cnccc1-c1ccccc1: exchange of groups with methane; 0.7